# Conformers, computed (gas phase, atoms numbered as in the SMILES, hydrogens last, from a machine-learned potential, ±0.4 kJ/mol)

## CCO[C@H]1CC[C@H]2CCC[C@@]23CC[C@H](Cl)[C@H]13

| conformer | shape | relative energy (kJ/mol) |
| --- | --- | --- |
| 1 | C1-C2-O3-C4 176°; C2-O3-C4-C5 72° | 0.00 |
| 2 | C1-C2-O3-C4 83°; C2-O3-C4-C5 82° | 5.04 |
| 3 | C1-C2-O3-C4 -72°; C2-O3-C4-C5 116° | 5.26 |
| 4 | C1-C2-O3-C4 -161°; C2-O3-C4-C5 -62° | 14.26 |

## CCO[C@H]1CC[C@H]2CCC[C@@]23CC[C@@H](Cl)[C@@H]13

| conformer | shape | relative energy (kJ/mol) |
| --- | --- | --- |
| 1 | C1-C2-O3-C4 178°; C2-O3-C4-C5 89°; O3 on C4 axial; C8 on C7 equatorial; C10 on C11 equatorial; C12 on C11 axial; C14 on C16 equatorial | 0.00 |
| 2 | C1-C2-O3-C4 -73°; C2-O3-C4-C5 103°; O3 on C4 axial; C8 on C7 equatorial; C10 on C11 equatorial; C12 on C11 axial; C14 on C16 equatorial | 8.47 |
| 3 | C1-C2-O3-C4 57°; C2-O3-C4-C5 66°; O3 on C4 axial; C8 on C7 equatorial; C10 on C11 equatorial; C12 on C11 axial; C14 on C16 equatorial | 10.05 |

## CCO[C@H]1CC[C@H]2CCC[C@H]2NC1

| conformer | shape | relative energy (kJ/mol) |
| --- | --- | --- |
| 1 | C1-C2-O3-C4 -171°; C2-O3-C4-C5 166° | 0.00 |
| 2 | C1-C2-O3-C4 -85°; C2-O3-C4-C5 148° | 5.06 |
| 3 | C1-C2-O3-C4 168°; C2-O3-C4-C5 61° | 5.86 |
| 4 | C1-C2-O3-C4 -82°; C2-O3-C4-C5 150°; hydrogen bond N12-H···O3 2.30 Å | 10.92 |
| 5 | C1-C2-O3-C4 -84°; C2-O3-C4-C5 149° | 11.82 |

## CCO[C@H]1CC[C@H]2CCC[C@@H]2NC1

| conformer | shape | relative energy (kJ/mol) |
| --- | --- | --- |
| 1 | C1-C2-O3-C4 -173°; C2-O3-C4-C5 166° | 0.00 |
| 2 | C1-C2-O3-C4 178°; C2-O3-C4-C5 153° | 1.69 |
| 3 | C1-C2-O3-C4 83°; C2-O3-C4-C5 87° | 2.01 |
| 4 | C1-C2-O3-C4 -180°; C2-O3-C4-C5 156° | 4.22 |
| 5 | C1-C2-O3-C4 179°; C2-O3-C4-C5 156° | 4.90 |

## CCO[C@H]1CC[C@@H]2CCC[C@H]2NC1

| conformer | shape | relative energy (kJ/mol) |
| --- | --- | --- |
| 1 | C1-C2-O3-C4 179°; C2-O3-C4-C5 68° | 0.00 |
| 2 | C1-C2-O3-C4 -179°; C2-O3-C4-C5 81° | 0.55 |
| 3 | C1-C2-O3-C4 -178°; C2-O3-C4-C5 83° | 1.60 |
| 4 | C1-C2-O3-C4 -174°; C2-O3-C4-C5 164° | 2.49 |
| 5 | C1-C2-O3-C4 -169°; C2-O3-C4-C5 169° | 5.22 |

## CCO[C@H]1CC[C@@H]2CCC[C@@H]2NC1

| conformer | shape | relative energy (kJ/mol) |
| --- | --- | --- |
| 1 | C1-C2-O3-C4 -173°; C2-O3-C4-C5 159° | 0.00 |
| 2 | C1-C2-O3-C4 83°; C2-O3-C4-C5 89° | 3.00 |
| 3 | C1-C2-O3-C4 -176°; C2-O3-C4-C5 155° | 4.48 |
| 4 | C1-C2-O3-C4 81°; C2-O3-C4-C5 85° | 7.40 |
| 5 | C1-C2-O3-C4 178°; C2-O3-C4-C5 151° | 10.83 |